# Conformers, calculated (isolated molecules, atoms numbered as in the SMILES, hydrogens last, from a machine-learned potential, ±0.4 kJ/mol)

## CC(C)[C@]1(Cl)CSC[C@H]1Sc1nnno1

conformer	shape	ΔE (kJ/mol)
1	C1-C2-C4-Cl5 69°; C8-C9-S10-C11 -89°; C9-S10-C11-N12 1°	0.00
2	C1-C2-C4-Cl5 -167°; C8-C9-S10-C11 -85°; C9-S10-C11-N12 0°	0.01
3	C1-C2-C4-Cl5 69°; C8-C9-S10-C11 -84°; C9-S10-C11-N12 -180°	8.32
4	C1-C2-C4-Cl5 56°; C8-C9-S10-C11 -74°; C9-S10-C11-N12 -2°	12.30
5	C1-C2-C4-Cl5 65°; C8-C9-S10-C11 -81°; C9-S10-C11-N12 -2°	12.58

## CC(C)[C@]1(Cl)CSC[C@@H]1Sc1nnno1

conformer	shape	ΔE (kJ/mol)
1	C1-C2-C4-Cl5 62°; C8-C9-S10-C11 77°; C9-S10-C11-N12 1°	0.00
2	C1-C2-C4-Cl5 -64°; C8-C9-S10-C11 76°; C9-S10-C11-N12 -179°	7.63
3	C1-C2-C4-Cl5 -63°; C8-C9-S10-C11 -44°; C9-S10-C11-N12 -98°	12.54
4	C1-C2-C4-Cl5 55°; C8-C9-S10-C11 83°; C9-S10-C11-N12 -3°	13.29
5	C1-C2-C4-Cl5 -75°; C8-C9-S10-C11 77°; C9-S10-C11-N12 2°	16.51

## N#Cc1ccc(CC(=O)O/N=C/Br)cc1

conformer	shape	ΔE (kJ/mol)
1	C5-C6-C7-C8 -117°; C6-C7-C8-O9 -102°; C7-C8-O10-N11 4°; C8-O10-N11-C12 -172°	0.00
2	C5-C6-C7-C8 -114°; C6-C7-C8-O9 -85°; C7-C8-O10-N11 -175°; C8-O10-N11-C12 -175°	2.46
3	C5-C6-C7-C8 -117°; C6-C7-C8-O9 -90°; C7-C8-O10-N11 -178°; C8-O10-N11-C12 173°	2.46

## N#Cc1ccc(CC(=O)O/N=C\Br)cc1

conformer	shape	ΔE (kJ/mol)
1	C5-C6-C7-C8 -86°; C6-C7-C8-O9 -101°; C7-C8-O10-N11 -177°; C8-O10-N11-C12 174°	0.00
2	C5-C6-C7-C8 -101°; C6-C7-C8-O9 -98°; C7-C8-O10-N11 -176°; C8-O10-N11-C12 175°	0.33
3	C5-C6-C7-C8 -105°; C6-C7-C8-O9 -91°; C7-C8-O10-N11 -176°; C8-O10-N11-C12 177°	0.49
4	C5-C6-C7-C8 -114°; C6-C7-C8-O9 -20°; C7-C8-O10-N11 177°; C8-O10-N11-C12 -179°	2.25
5	C5-C6-C7-C8 -61°; C6-C7-C8-O9 99°; C7-C8-O10-N11 -3°; C8-O10-N11-C12 178°	4.14

## C#CCCSCc1ccc(C)cc1

conformer	shape	ΔE (kJ/mol)
1	C2-C3-C4-S5 180°; C3-C4-S5-C6 70°; C4-S5-C6-C7 56°; S5-C6-C7-C8 -113°	0.00
2	C2-C3-C4-S5 -179°; C3-C4-S5-C6 -91°; C4-S5-C6-C7 59°; S5-C6-C7-C8 -108°	0.56
3	C2-C3-C4-S5 -60°; C3-C4-S5-C6 -65°; C4-S5-C6-C7 -55°; S5-C6-C7-C8 -62°	3.65
4	C2-C3-C4-S5 180°; C3-C4-S5-C6 -179°; C4-S5-C6-C7 61°; S5-C6-C7-C8 69°	3.86
5	C2-C3-C4-S5 64°; C3-C4-S5-C6 93°; C4-S5-C6-C7 -57°; S5-C6-C7-C8 -69°	4.28

## N#Cc1ccncc1C=O

conformer	shape	ΔE (kJ/mol)
1	C7-C8-C9-O10 1°	0.00
2	C7-C8-C9-O10 -180°	5.64